Computed bonds broken and formed (gas phase, 298.15 K, bond dissociation enthalpies in kJ/mol, ±1.8 kJ/mol)

O=CCC(F)F + N → NC=O + CC(F)F; broken C-C in O=CCC(F)F 350, N-H in N 449; formed C-N in NC=O 416, C-H in CC(F)F 439; ΔH 799 - 855 = -56 kJ/mol

O=CCC1CO1 + [H][H] → C=O + CC1CO1; broken C-C in O=CCC1CO1 336, H-H in [H][H] 435; formed C-H in C=O 368, C-H in CC1CO1 417; ΔH 771 - 785 = -14 kJ/mol

O=CCS + Br → O=CCBr + S; broken C-S in O=CCS 281, Br-H in Br 365; formed C-Br in O=CCBr 256, S-H in S 380; ΔH 646 - 636 = 10 kJ/mol

O=CC[N+](=O)[O-] + F → O=C(F)C[N+](=O)[O-] + [H][H]; broken C-H in O=CC[N+](=O)[O-] 379, F-H in F 570; formed C-F in O=C(F)C[N+](=O)[O-] 494, H-H in [H][H] 435; ΔH 949 - 929 = 20 kJ/mol

O=CCc1ccc([N+](=O)[O-])cc1 + C → CCC=O + O=[N+]([O-])c1ccccc1; broken C-C in O=CCc1ccc([N+](=O)[O-])cc1 399, C-H in C 438; formed C-C in CCC=O 349, C-H in O=[N+]([O-])c1ccccc1 474; ΔH 837 - 823 = 14 kJ/mol